Calculated conformers (isolated molecules, atoms numbered as in the SMILES, hydrogens last, ±0.4 kJ/mol)

**C[C@@]1(F)[C@@H](S(N)(=O)=O)[C@@]1(NC(=O)c1cnns1)C(F)(F)F**

conformer	shape	ΔE (kJ/mol)
1	C2-C4-S5-N6 151°; C4-S5-N6-H26 62°; C4-C9-N10-C11 56°; C9-N10-C11-O12 0°; N10-C11-C13-C14 -166°	0.0
2	C2-C4-S5-N6 123°; C4-S5-N6-H26 -128°; C4-C9-N10-C11 56°; C9-N10-C11-O12 2°; N10-C11-C13-C14 -22°	5.2
3	C2-C4-S5-N6 160°; C4-S5-N6-H26 -91°; C4-C9-N10-C11 67°; C9-N10-C11-O12 1°; N10-C11-C13-C14 12°	10.7
4	C2-C4-S5-N6 160°; C4-S5-N6-H26 -90°; C4-C9-N10-C11 68°; C9-N10-C11-O12 1°; N10-C11-C13-C14 -170°	10.9
5	C2-C4-S5-N6 129°; C4-S5-N6-H26 -108°; C4-C9-N10-C11 -131°; C9-N10-C11-O12 4°; N10-C11-C13-C14 -16°	14.5

**C[C@@]1(F)[C@@H](S(N)(=O)=O)[C@]1(NC(=O)c1cnns1)C(F)(F)F**

conformer	shape	ΔE (kJ/mol)
1	C2-C4-S5-N6 163°; C4-S5-N6-H26 74°; C4-C9-N10-C11 -62°; C9-N10-C11-O12 -3°; N10-C11-C13-C14 -8°; hydrogen bond N6-H···O12 1.99 Å	0.0
2	C2-C4-S5-N6 166°; C4-S5-N6-H26 -84°; C4-C9-N10-C11 -61°; C9-N10-C11-O12 -3°; N10-C11-C13-C14 -8°; hydrogen bond N6-H···O12 2.05 Å	3.3
3	C2-C4-S5-N6 166°; C4-S5-N6-H26 142°; C4-C9-N10-C11 -61°; C9-N10-C11-O12 -2°; N10-C11-C13-C14 -161°; hydrogen bond N6-H···O12 2.06 Å	3.5
4	C2-C4-S5-N6 -176°; C4-S5-N6-H26 113°; C4-C9-N10-C11 131°; C9-N10-C11-O12 10°; N10-C11-C13-C14 22°; hydrogen bond N10-H···O8 2.08 Å	12.6
5	C2-C4-S5-N6 -177°; C4-S5-N6-H26 -116°; C4-C9-N10-C11 133°; C9-N10-C11-O12 7°; N10-C11-C13-C14 -177°; hydrogen bond N10-H···O8 2.05 Å	14.5

**C[C@@]1(F)[C@H](S(N)(=O)=O)[C@@]1(NC(=O)c1cnns1)C(F)(F)F**

conformer	shape	ΔE (kJ/mol)
1	C2-C4-S5-N6 -163°; C4-S5-N6-H26 -74°; C4-C9-N10-C11 63°; C9-N10-C11-O12 9°; N10-C11-C13-C14 -21°; hydrogen bond N6-H···O12 2.01 Å	0.0
2	C2-C4-S5-N6 -163°; C4-S5-N6-H26 -74°; C4-C9-N10-C11 63°; C9-N10-C11-O12 10°; N10-C11-C13-C14 -178°; hydrogen bond N6-H···O12 2.01 Å	1.5
3	C2-C4-S5-N6 -166°; C4-S5-N6-H26 85°; C4-C9-N10-C11 63°; C9-N10-C11-O12 9°; N10-C11-C13-C14 -22°; hydrogen bond N6-H···O12 2.09 Å	2.8
4	C2-C4-S5-N6 -166°; C4-S5-N6-H26 85°; C4-C9-N10-C11 63°; C9-N10-C11-O12 9°; N10-C11-C13-C14 -177°; hydrogen bond N6-H···O12 2.09 Å	4.3

**C=C/C=C(/C(=O)[Si](C)(C)C)c1ccc(OC)cc1**

conformer	shape	ΔE (kJ/mol)
1	C1-C2-C3-C4 -177°; C3-C4-C5-O6 27°; C4-C5-Si7-C8 -105°; C3-C4-C11-C12 -128°; C13-C14-O15-C16 180°	0.0
2	C1-C2-C3-C4 -177°; C3-C4-C5-O6 174°; C4-C5-Si7-C8 -57°; C3-C4-C11-C12 -127°; C13-C14-O15-C16 -1°	1.3
3	C1-C2-C3-C4 177°; C3-C4-C5-O6 -174°; C4-C5-Si7-C8 174°; C3-C4-C11-C12 -55°; C13-C14-O15-C16 0°	1.6
4	C1-C2-C3-C4 -179°; C3-C4-C5-O6 23°; C4-C5-Si7-C8 -179°; C3-C4-C11-C12 75°; C13-C14-O15-C16 180°	3.6